Electron affinities of radicals, computed (isolated molecules, 298.15 K, ±0.5 kcal/mol):

radical: anion; electron affinity (kcal/mol)
[CH2]C(=O)C1CN(CC)CCO1: [CH2-]C(=O)C1CN(CC)CCO1; 44.7
N#Cc1ccc([NH])o1: N#Cc1ccc([NH-])o1; 50.8
[C]#Cc1coc(-c2ccccc2)n1: [C-]#Cc1coc(-c2ccccc2)n1; 75.1
CC(N=O)C([O])=O: CC(N=O)C(=O)[O-]; 91.5